**Computed bond dissociation enthalpies (isolated molecules, 298.15 K, some bonds left out, ±0.02 eV)**

**N#CC(CO)OP(=O)(O)O**

bond,radicals formed,bond dissociation enthalpy (eV)
C-C,[C]#N + O=P(O)(O)O[CH]CO,4.905
C-C,N#C[CH]OP(=O)(O)O + [CH2]O,3.561
C-O,[CH2]C(C#N)OP(=O)(O)O + [OH],4.295
C-O,N#C[CH]CO + [O]P(=O)(O)O,3.675
O-P,N#CC([O])CO + O=[P](O)O,4.968
O-P,N#CC(CO)O[P](=O)O + [OH],5.421
C-H,N#C[C](CO)OP(=O)(O)O + [H],3.915
C-H,N#CC([CH]O)OP(=O)(O)O + [H],4.048
O-H,N#CC(C[O])OP(=O)(O)O + [H],4.686
O-H,N#CC(CO)OP([O])(=O)O + [H],5.091

**CC(=O)NCC=CC(=O)OO**

bond,radicals formed,bond dissociation enthalpy (eV)
C-C,[CH3] + O=[C]NCC=CC(=O)OO,3.861
C-N,C[C]=O + [NH]CC=CC(=O)OO,4.128
C-N,CC([NH])=O + [CH2]C=CC(=O)OO,3.386
C-C,[CH2]NC(C)=O + [CH]=CC(=O)OO,4.187
C-O,CC(=O)NCC=C[C]=O + [O]O,3.542
O-O,CC(=O)NCC=CC([O])=O + [OH],1.976
C-H,[CH2]C(=O)NCC=CC(=O)OO + [H],4.275
N-H,CC(=O)[N]CC=CC(=O)OO + [H],4.629
C-H,CC(=O)N[CH]C=CC(=O)OO + [H],3.292
C-H,CC(=O)NC[C]=CC(=O)OO + [H],4.703
C-H,CC(=O)NCC=[C]C(=O)OO + [H],4.877
O-H,CC(=O)NCC=CC(=O)O[O] + [H],4.212